**Computed isomers (isolated molecules, 298.15 K)**

C13H13FN6O3S (±1.4 kJ/mol):

isomer	relative enthalpy (kJ/mol)
CC#C[C@]1(NC(=O)Nc2nnon2)CC[C@]2(C#N)O[C@@H](F)[C@@H]2SC1	0.0
CC#C[C@]1(NC(=O)Nc2nnon2)CC[C@]2(C#N)O[C@H](F)[C@@H]2SC1	7.1
CC#C[C@]1(NC(=O)Nc2nnon2)CC[C@]2(C#N)O[C@@H](F)[C@H]2SC1	30.1
CC#C[C@]1(NC(=O)Nc2nnon2)CC[C@@]2(C#N)O[C@H](F)[C@@H]2SC1	31.5

C6H10O3 (±0.8 kJ/mol):

isomer	relative enthalpy (kJ/mol)
COC/C=C/[C@H](O)C=O	0.0
COC/C=C\[C@H](O)C=O	5.7

C8H6O4 (±2 kJ/mol):

isomer	relative enthalpy (kJ/mol)
O=C(O)c1cccc(C(=O)O)c1	0.0
O=C(O)c1ccc(C(=O)O)cc1	1.5
O=C(O)C(=O)Oc1ccccc1	103.7
O=C1C[C@H](c2ccco2)C(=O)O1	137.0
O=C1C=CC(=O)C(CC(=O)O)=C1	150.9
CC(=O)OC1=CC(=O)C=CC1=O	194.9
O=C=C(Cc1ccco1)C(=O)O	207.8
COC(=O)C1=CC(=O)C=CC1=O	221.4

C9H16N4O2 (±1 kJ/mol):

isomer	relative enthalpy (kJ/mol)
C[C@H](c1nnon1)[C@@H]1CNCC[C@@]1(C)O	0.0
C[C@H](c1nnon1)[C@H]1CNCC[C@@]1(C)O	0.1
C[C@H](c1nnon1)[C@H]1CNCC[C@]1(C)O	4.5
C[C@H](c1nnon1)[C@@H]1CNCC[C@]1(C)O	5.3

C11H13NO4S (±3 kJ/mol):

isomer	relative enthalpy (kJ/mol)
CC(=O)c1cccc(NC(=O)CS(C)(=O)=O)c1	0.0
CC(=O)CNC(=O)c1cccc(S(C)(=O)=O)c1	16.3
CC(=O)NCC(=O)c1cccc(S(C)(=O)=O)c1	17.2
CS(=O)(=O)[C@H](O)[C@@H](O)Cc1ccc(C#N)cc1	74.9
O=C(O)c1cccc(S(=O)(=O)NCC2CC2)c1	84.5
CO[C@](O)(CS(C)(=O)=O)c1ccc(C#N)cc1	87.0
O=C(O)CNS(=O)(=O)c1cccc(C2CC2)c1	89.7
C=CCNS(=O)(=O)c1cccc(C(=O)OC)c1	106.1
COc1ccc(/C=N/C(=O)CS(C)(=O)=O)cc1	122.1
CS(=O)(=O)/C=N/OC(=O)CCc1ccccc1	229.0
COc1ccc(CC(=O)O/N=C\[S@](C)=O)cc1	312.3
O=[N+]([O-])[C@H]1C[C@@H](O)S[C@@H]1OCc1ccccc1	316.7

C11H10F5NO3 (±1.3 kJ/mol):

isomer	relative enthalpy (kJ/mol)
O/N=C(\OC(F)(F)F)c1ccccc1C[C@H](O)C(F)F	0.0
O/N=C(/OC(F)(F)F)c1ccccc1C[C@H](O)C(F)F	3.7